# Vibrations (calculated, isolated molecules, harmonic)

## CC(C)c1c(/C=N\[C@@]2(Br)CSC[C@@H](C(C)(F)F)C2)ccc2c1CS2, C18H22BrF2NS2

Vibrational wavenumbers, cm⁻¹: 13, 27, 30, 32, 47, 62, 88, 102, 110, 126, 133, 154, 170, 192, 204, 218, 231, 248, 256, 269, 272, 280, 302, 307, 332, 338, 359, 377, 387, 398, 412, 448, 476, 488, 512, 522, 542, 565, 582, 598, 611, 615, 642, 719, 757, 764, 800, 805, 825, 836, 852, 857, 870, 903, 904, 914, 928, 932, 938, 948, 951, 968, 976, 986, 1031, 1082, 1084, 1104, 1115, 1129, 1133, 1143, 1156, 1164, 1183, 1207, 1222, 1234, 1244, 1246, 1256, 1260, 1271, 1296, 1302, 1312, 1342, 1345, 1373, 1388, 1401, 1404, 1411, 1420, 1428, 1452, 1453, 1461, 1471, 1489, 1491, 1492, 1493, 1498, 1500, 1510, 1518, 1614, 1642, 1707, 3028, 3037, 3043, 3043, 3049, 3054, 3066, 3072, 3074, 3082, 3105, 3111, 3114, 3116, 3120, 3122, 3131, 3148, 3155, 3161, 3176, 3211
Zero-point energy: 230.5 kcal/mol
Entropy at 298.15 K (vibrations below 60 cm^-1 counted as 60): 694.6 J/(mol K)
Rotational constants (GHz): 0.367, 0.098, 0.089

## NC[C@@H](O)CC(=O)CC(N)=O, C6H12N2O3

Vibrational wavenumbers, cm⁻¹: 18, 44, 67, 91, 126, 161, 231, 268, 292, 312, 374, 382, 436, 447, 490, 532, 540, 577, 617, 675, 737, 843, 867, 873, 892, 934, 960, 970, 1052, 1088, 1112, 1126, 1146, 1172, 1190, 1245, 1284, 1314, 1333, 1370, 1382, 1402, 1426, 1436, 1457, 1463, 1509, 1624, 1653, 1742, 1772, 3005, 3022, 3034, 3048, 3077, 3081, 3146, 3512, 3562, 3598, 3711, 3802
Zero-point energy: 121.0 kcal/mol
Entropy at 298.15 K (vibrations below 60 cm^-1 counted as 60): 457.3 J/(mol K)
Rotational constants (GHz): 2.751, 0.460, 0.418